**Bond dissociation enthalpy by substituent, computed (gas phase, 298.15 K, from a machine-learned potential, ±0.5 kcal/mol)**

substituent,molecule,product,bond dissociation enthalpy (kcal/mol)
acetamido,CC(=O)Nc1cccc(CCl)c1,CC(=O)Nc1c[c]cc(CCl)c1 + [H],112.9
4-methoxyphenyl,COc1ccc(-c2cccc(CCl)c2)cc1,COc1ccc(-c2c[c]cc(CCl)c2)cc1 + [H],112.8
4-pyridyl,ClCc1cccc(-c2ccncc2)c1,ClCc1c[c]cc(-c2ccncc2)c1 + [H],113.0
2-thienyl,ClCc1cccc(-c2cccs2)c1,ClCc1c[c]cc(-c2cccs2)c1 + [H],113.0
4-aminophenyl,Nc1ccc(-c2cccc(CCl)c2)cc1,Nc1ccc(-c2c[c]cc(CCl)c2)cc1 + [H],112.7
cyclopropyl,ClCc1cccc(C2CC2)c1,ClCc1c[c]cc(C2CC2)c1 + [H],112.7
methoxycarbonyl,COC(=O)c1cccc(CCl)c1,COC(=O)c1c[c]cc(CCl)c1 + [H],113.1
cyano,N#Cc1cccc(CCl)c1,N#Cc1c[c]cc(CCl)c1 + [H],113.6
carboxy,O=C(O)c1cccc(CCl)c1,O=C(O)c1c[c]cc(CCl)c1 + [H],113.3
methoxymethyl,COCc1cccc(CCl)c1,COCc1c[c]cc(CCl)c1 + [H],112.8
carbamoyl,NC(=O)c1cccc(CCl)c1,NC(=O)c1c[c]cc(CCl)c1 + [H],113.1
tert-butyl,CC(C)(C)c1cccc(CCl)c1,CC(C)(C)c1c[c]cc(CCl)c1 + [H],112.6
4-(trifluoromethyl)phenyl,FC(F)(F)c1ccc(-c2cccc(CCl)c2)cc1,FC(F)(F)c1ccc(-c2c[c]cc(CCl)c2)cc1 + [H],113.0
oxiranyl,ClCc1cccc(C2CO2)c1,ClCc1c[c]cc(C2CO2)c1 + [H],113.0
chloromethyl,ClCc1cccc(CCl)c1,ClCc1c[c]cc(CCl)c1 + [H],113.1
methylsulfonyl,CS(=O)(=O)c1cccc(CCl)c1,CS(=O)(=O)c1c[c]cc(CCl)c1 + [H],113.4
dimethylphosphino,CP(C)c1cccc(CCl)c1,CP(C)c1c[c]cc(CCl)c1 + [H],112.4
formyl,O=Cc1cccc(CCl)c1,O=Cc1c[c]cc(CCl)c1 + [H],113.2
dihydroxyboryl,OB(O)c1cccc(CCl)c1,OB(O)c1c[c]cc(CCl)c1 + [H],112.7
phenyl,ClCc1cccc(-c2ccccc2)c1,ClCc1c[c]cc(-c2ccccc2)c1 + [H],112.8
amino,Nc1cccc(CCl)c1,Nc1c[c]cc(CCl)c1 + [H],112.7
mercapto,Sc1cccc(CCl)c1,Sc1c[c]cc(CCl)c1 + [H],112.8
4-chlorophenyl,ClCc1cccc(-c2ccc(Cl)cc2)c1,ClCc1c[c]cc(-c2ccc(Cl)cc2)c1 + [H],112.9
trifluoromethoxy,FC(F)(F)Oc1cccc(CCl)c1,FC(F)(F)Oc1c[c]cc(CCl)c1 + [H],113.3
fluoromethyl,FCc1cccc(CCl)c1,FCc1c[c]cc(CCl)c1 + [H],113.0
bromo,ClCc1cccc(Br)c1,ClCc1c[c]cc(Br)c1 + [H],113.0
hydroxy,Oc1cccc(CCl)c1,Oc1c[c]cc(CCl)c1 + [H],112.9
carboxymethyl,O=C(O)Cc1cccc(CCl)c1,O=C(O)Cc1c[c]cc(CCl)c1 + [H],113.0
dimethylamino,CN(C)c1cccc(CCl)c1,CN(C)c1c[c]cc(CCl)c1 + [H],112.4
methoxy,COc1cccc(CCl)c1,COc1c[c]cc(CCl)c1 + [H],112.7
acetoxy,CC(=O)Oc1cccc(CCl)c1,CC(=O)Oc1c[c]cc(CCl)c1 + [H],113.2
methylthio,CSc1cccc(CCl)c1,CSc1c[c]cc(CCl)c1 + [H],112.6
nitro,O=[N+]([O-])c1cccc(CCl)c1,O=[N+]([O-])c1c[c]cc(CCl)c1 + [H],113.7
methyl,Cc1cccc(CCl)c1,Cc1c[c]cc(CCl)c1 + [H],112.7
vinyl,C=Cc1cccc(CCl)c1,C=Cc1c[c]cc(CCl)c1 + [H],112.8
4-methylphenyl,Cc1ccc(-c2cccc(CCl)c2)cc1,Cc1ccc(-c2c[c]cc(CCl)c2)cc1 + [H],112.8
allyl,C=CCc1cccc(CCl)c1,C=CCc1c[c]cc(CCl)c1 + [H],112.8
propynyl,CC#Cc1cccc(CCl)c1,CC#Cc1c[c]cc(CCl)c1 + [H],112.9
4-cyanophenyl,N#Cc1ccc(-c2cccc(CCl)c2)cc1,N#Cc1ccc(-c2c[c]cc(CCl)c2)cc1 + [H],113.1
phenoxy,ClCc1cccc(Oc2ccccc2)c1,ClCc1c[c]cc(Oc2ccccc2)c1 + [H],113.0

substituent,molecule,product,bond dissociation enthalpy (kcal/mol)
methyl,CC(=O)NCC(C)C(=O)O,C[C](CNC(C)=O)C(=O)O + [H],91.9
cyano,CC(=O)NCC(C#N)C(=O)O,CC(=O)NC[C](C#N)C(=O)O + [H],89.9
4-cyanophenyl,CC(=O)NCC(C(=O)O)c1ccc(C#N)cc1,CC(=O)NC[C](C(=O)O)c1ccc(C#N)cc1 + [H],87.0
4-fluorophenyl,CC(=O)NCC(C(=O)O)c1ccc(F)cc1,CC(=O)NC[C](C(=O)O)c1ccc(F)cc1 + [H],87.1
H,CC(=O)NCCC(=O)O,CC(=O)NC[CH]C(=O)O + [H],96.6
difluoromethyl,CC(=O)NCC(C(=O)O)C(F)F,CC(=O)NC[C](C(=O)O)C(F)F + [H],94.2

substituent,molecule,product,bond dissociation enthalpy (kcal/mol)
mercapto,CCC(=O)C(O)S,CC[C]=O + O[CH]S,78.4
4-aminophenyl,CCC(=O)C(O)c1ccc(N)cc1,CC[C]=O + Nc1ccc([CH]O)cc1,71.1
trimethylsilyl,CCC(=O)C(O)[Si](C)(C)C,CC[C]=O + C[Si](C)(C)[CH]O,79.5
allyl,C=CCC(O)C(=O)CC,C=CC[CH]O + CC[C]=O,80.4
trifluoromethoxy,CCC(=O)C(O)OC(F)(F)F,CC[C]=O + O[CH]OC(F)(F)F,82.7
H,CCC(=O)CO,CC[C]=O + [CH2]O,82.4
isopropenyl,C=C(C)C(O)C(=O)CC,C=C(C)[CH]O + CC[C]=O,68.7